Computed vibrations (gas phase, harmonic)

**CC(C)/C=C/C=C/C=C\CC(=O)O, C11H16O2**

Harmonic vibrations (cm^-1): 6, 28, 38, 46, 78, 96, 130, 183, 205, 228, 236, 255, 271, 312, 396, 412, 449, 468, 478, 525, 548, 606, 648, 680, 737, 838, 863, 892, 908, 931, 948, 962, 966, 974, 993, 1021, 1023, 1133, 1134, 1139, 1159, 1197, 1204, 1225, 1243, 1269, 1296, 1307, 1324, 1334, 1346, 1378, 1400, 1400, 1419, 1451, 1455, 1494, 1496, 1508, 1516, 1637, 1690, 1698, 1823, 3029, 3029, 3030, 3035, 3101, 3102, 3106, 3116, 3118, 3120, 3135, 3143, 3152, 3160, 3196, 3775
Zero-point energy: 648 kJ/mol
Entropy at 298.15 K (vibrations below 60 cm^-1 counted as 60): 519.1 J/(mol K)
Rotational constants (GHz): 2.467, 0.176, 0.171

**CC(C)/C=C/C=C\C=C/CC(=O)O, C11H16O2**

Harmonic vibrations (cm^-1): 7, 29, 33, 51, 61, 109, 119, 165, 182, 228, 229, 271, 313, 322, 408, 413, 454, 470, 493, 539, 546, 636, 652, 720, 732, 808, 864, 870, 909, 932, 952, 967, 970, 976, 986, 998, 1012, 1076, 1133, 1138, 1159, 1193, 1207, 1227, 1245, 1268, 1287, 1299, 1331, 1346, 1364, 1391, 1400, 1418, 1419, 1453, 1480, 1494, 1496, 1508, 1517, 1620, 1684, 1694, 1823, 3028, 3030, 3035, 3035, 3087, 3101, 3106, 3114, 3117, 3119, 3148, 3162, 3173, 3182, 3200, 3774
Zero-point energy: 649 kJ/mol
Entropy at 298.15 K (vibrations below 60 cm^-1 counted as 60): 519.3 J/(mol K)
Rotational constants (GHz): 3.102, 0.177, 0.174

**CC(C)/C=C/C=C\C=C\CC(=O)O, C11H16O2**

Harmonic vibrations (cm^-1): 20, 26, 32, 62, 77, 111, 149, 172, 182, 228, 234, 264, 282, 340, 360, 385, 443, 471, 504, 523, 540, 629, 656, 686, 766, 839, 864, 869, 895, 932, 949, 958, 969, 975, 992, 1013, 1043, 1107, 1134, 1140, 1156, 1192, 1205, 1221, 1256, 1279, 1294, 1318, 1323, 1346, 1349, 1368, 1400, 1410, 1419, 1455, 1462, 1494, 1496, 1508, 1516, 1631, 1696, 1702, 1821, 3029, 3030, 3030, 3034, 3101, 3106, 3107, 3114, 3117, 3120, 3147, 3155, 3164, 3171, 3175, 3772
Zero-point energy: 649 kJ/mol
Entropy at 298.15 K (vibrations below 60 cm^-1 counted as 60): 518.2 J/(mol K)
Rotational constants (GHz): 1.782, 0.196, 0.188

**CC(C)/C=C/C=C\C=C/Cc1ccccc1, C16H20**

Harmonic vibrations (cm^-1): 12, 19, 26, 34, 74, 104, 134, 161, 170, 197, 228, 252, 270, 309, 329, 362, 411, 414, 427, 458, 488, 508, 548, 603, 628, 687, 710, 745, 754, 806, 844, 860, 864, 868, 921, 931, 939, 962, 965, 974, 975, 988, 996, 1005, 1010, 1018, 1050, 1069, 1100, 1134, 1135, 1172, 1184, 1200, 1205, 1220, 1223, 1255, 1273, 1293, 1308, 1332, 1338, 1346, 1363, 1367, 1400, 1404, 1418, 1478, 1485, 1492, 1494, 1496, 1508, 1516, 1532, 1618, 1632, 1652, 1684, 1693, 3028, 3030, 3034, 3045, 3091, 3100, 3105, 3114, 3117, 3119, 3148, 3152, 3161, 3170, 3171, 3177, 3185, 3185, 3194, 3206
Zero-point energy: 823 kJ/mol
Entropy at 298.15 K (vibrations below 60 cm^-1 counted as 60): 545.2 J/(mol K)
Rotational constants (GHz): 1.592, 0.139, 0.132